# Deprotonation enthalpies (calculated, gas phase, 298.15 K, from a machine-learned potential, ±0.5 kcal/mol)

## CC(C)COc1nnnc(CN)c1CC(O)CO

ion formed: atom | deprotonation enthalpy (kcal/mol)
CC(C)COc1nnnc(CN)c1CC([O-])CO: O | 343.1

## COC(N)C(=O)NCc1ccccc1

COC(N)C(=O)[N-]Cc1ccccc1: N | 351.8
COC([NH-])C(=O)NCc1ccccc1: N | 370.2
CO[C-](N)C(=O)NCc1ccccc1: C | 374.0

## CC(=O)Oc1cnccc1N

CC(=O)Oc1cnccc1[NH-]: N | 349.7
[CH2-]C(=O)Oc1cnccc1N: C | 355.9

## O=C(O)C(=O)CBr

O=C([O-])C(=O)CBr: O | 327.2
O=C(O)C(=O)[CH-]Br: C | 329.3

## CN(C)CNC(=O)NCCO

CN(C)C[N-]C(=O)NCCO: N | 351.1
CN(C)CNC(=O)[N-]CCO: N | 352.9
CN(C)CNC(=O)NCC[O-]: O | 364.8